Isomers, calculated (gas phase, 298.15 K)

C10H15NS (±0.9 kJ/mol):

isomer: relative enthalpy (kJ/mol)
- C=C[C@@H](CC#N)C[C@H](C=C)SC: 0.0
- C=C[C@@H](CC#N)C[C@@H](C=C)SC: 0.9

C14H16N2O2 (±1.2 kJ/mol):

- CC(C)(C)c1ncc(/C=N/O)c2cc(O)ccc12: 0.0
- CC(C)(C)c1ncc(/C=N\O)c2cc(O)ccc12: 13.5

C7H16N2O2S (±0.9 kJ/mol):

- CO[C@@]1(NO)C[C@H](SC)CCN1: 0.0
- CO[C@@]1(NO)C[C@@H](SC)CCN1: 10.2

C15H27N3O4S (±1.4 kJ/mol):

- C=C[C@@H]1C[C@@H]2N(CO)[C@@H](C=C)[C@H](S(N)(=O)=O)[C@]2(N(C)C)CCO1: 0.0
- C=C[C@@H]1C[C@@H]2N(CO)[C@H](C=C)[C@H](S(N)(=O)=O)[C@]2(N(C)C)CCO1: 3.7
- C=C[C@@H]1C[C@@H]2N(CO)[C@@H](C=C)[C@H](S(N)(=O)=O)[C@@]2(N(C)C)CCO1: 5.2
- C=C[C@@H]1C[C@@H]2N(CO)[C@@H](C=C)[C@@H](S(N)(=O)=O)[C@]2(N(C)C)CCO1: 22.8

C6H9BrNO2P (±0.9 kJ/mol):

- CP(C)[C@@H]1C(=O)NC(=O)[C@H]1Br: 0.0
- CP(C)[C@@H]1C(=O)NC(=O)[C@@H]1Br: 10.9

C7H10N2O4 (±1 kJ/mol):

- CC(=O)N[C@@H]1C[C@H](C(N)=O)C(=O)O1: 0.0
- CC(=O)N[C@@H]1C[C@@H](C(N)=O)C(=O)O1: 7.1

C6H10BN3O3 (±2 kJ/mol):

- NCc1cc([C@@H](O)B(O)O)ncn1: 0.0
- NCc1ncncc1OCB(O)O: 61.5
- COc1cnc(B(O)O)cc1NN: 115.0
- CCc1ncc(NO)c(B(O)O)n1: 122.7

C6H12O2 (±0.8 kJ/mol):

- CC[C@@H](CO)[C@H]1CO1: 0.0
- CC[C@@H](CO)[C@@H]1CO1: 2.5